## Reaction thermochemistry (calculated, isolated molecules, 298.15 K, from a machine-learned potential, ±3 kJ/mol)

reaction	type	reaction enthalpy (kJ/mol)	ΔG (kJ/mol)	log10 K
CCCC(OC)OC + ClCl = COC(CCCCl)OC + Cl	chlorination of a saturated carbon	-121.9	-118.4	20.8
CCCC(OC)OC + C = CC + CCC(OC)OC	exchange of groups with methane	10.9	7.8	-1.4
CCCC(OC)OC + ClCl = CCCC(OC)OCCl + Cl	chlorination of a saturated carbon	-131.9	-129.7	22.7
COC(C)(CCO)OC + ClCl = COC(C)(CCO)OCCl + Cl	chlorination of a saturated carbon	-126.5	-122.9	21.5
COC(C)(CCO)OC + ClCl = COC(C)(OC)C(Cl)CO + Cl	chlorination of a saturated carbon	-119.2	-115.9	20.3
COC(C)(CCO)OC + C = CCO + COC(C)(C)OC	exchange of groups with methane	14.3	4.5	-0.8
COC(C)(CCO)OC = COC(C)(CC=O)OC + [H][H]	loss of hydrogen from the alcohol	77.6	37.4	-6.5